Bonds broken and formed (calculated, isolated molecules, 298.15 K, bond dissociation enthalpies in kJ/mol, ±1.9 kJ/mol)

OCc1cc[nH]n1 + hydrogen bromide, Br → OCc1cc(Br)[nH]n1 + hydrogen, [H][H]
Broken: C-H in OCc1cc[nH]n1 500.1, Br-H in hydrogen bromide, Br 364.7
Formed: C-Br in OCc1cc(Br)[nH]n1 358.6, H-H in hydrogen, [H][H] 435.4
ΔH = 864.8 - 794.0 = 70.8 kJ/mol